Calculated proton affinities (gas phase, 298.15 K, from a machine-learned potential, ±0.6 kcal/mol)

**O=C(O)c1ccc2cc(C(F)(F)F)oc2c1**

| ion formed | atom | proton affinity (kcal/mol) |
| --- | --- | --- |
| OC(=[OH+])c1ccc2cc(C(F)(F)F)oc2c1 | O | 195.6 |

**O=C(O)c1ccc2cc(CO)oc2c1**

| ion formed | atom | proton affinity (kcal/mol) |
| --- | --- | --- |
| OCc1cc2ccc(C(O)=[OH+])cc2o1 | O | 203.8 |
| O=C(O)c1ccc2cc(C[OH2+])oc2c1 | O | 185.9 |

**O=C(O)c1ccc2cc(O)oc2c1**

| ion formed | atom | proton affinity (kcal/mol) |
| --- | --- | --- |
| OC(=[OH+])c1ccc2cc(O)oc2c1 | O | 205.0 |
| O=C(O)c1ccc2cc([OH2+])oc2c1 | O | 162.9 |

**O=C(O)c1ccc2cc(S)oc2c1**

| ion formed | atom | proton affinity (kcal/mol) |
| --- | --- | --- |
| OC(=[OH+])c1ccc2cc(S)oc2c1 | O | 203.3 |
| O=C(O)c1ccc2cc([SH2+])oc2c1 | S | 180.4 |